Calculated positions (Å), a relaxed molecule. Atoms in the order of the SMILES, hydrogens last

21
C7H11FO2
C -0.154 0.948 2.296
C -0.650 0.046 1.174
C -0.608 -1.417 1.599
C 0.156 0.289 -0.099
O 1.469 -0.202 0.109
C -0.499 -0.360 -1.299
C -0.141 -0.209 -2.582
C 0.985 0.627 -3.003
O 1.831 1.143 -2.342
F 0.996 0.786 -4.338
H -0.737 0.789 3.202
H -0.232 2.000 2.022
H 0.889 0.731 2.518
H -1.685 0.318 0.939
H -0.945 -2.090 0.812
H -1.247 -1.574 2.467
H 0.409 -1.700 1.864
H 0.194 1.368 -0.285
H 2.018 0.195 -0.576
H -1.357 -0.993 -1.106
H -0.691 -0.695 -3.374

Bonds of each atom but hydrogen, with their lengths:
C1: C2 1.523, H11 1.089, H12 1.090, H13 1.088
C2: C1 1.523, C3 1.524, C4 1.526, H14 1.096
C3: C2 1.524, H15 1.089, H16 1.089, H17 1.088
C4: C2 1.526, O5 1.417, C6 1.513, H18 1.096
O5: C4 1.417, H19 0.963
C6: C4 1.513, C7 1.341, H20 1.084
C7: C6 1.341, C8 1.464, H21 1.080
C8: C7 1.464, O9 1.191, F10 1.344
O9: C8 1.191
F10: C8 1.344

Double bonds: C6=C7, C8=O9

C4 [C@@H]: H18, O5, C6 clockwise seen from C2
C6=C7 Z: C4 and C8 on the same side

SMILES: CC(C)[C@@H](O)/C=C\C(=O)F